Bond lengths and angles, calculated (gas phase, atoms numbered as in the SMILES, hydrogens last)

CO[C@@H]1[C@H](C(N)=O)NC[C@]2(B(O)O)CCS[C@@H]12:

| bond | length (Å) |
| --- | --- |
| C1-O2 | 1.417 |
| O2-C3 | 1.419 |
| C3-C4 | 1.545 |
| C4-C5 | 1.544 |
| C5-N6 | 1.347 |
| C5=O7 | 1.220 |
| C4-N8 | 1.463 |
| N8-C9 | 1.479 |
| C9-C10 | 1.531 |
| C10-B11 | 1.609 |
| B11-O12 | 1.357 |
| B11-O13 | 1.365 |
| C10-C14 | 1.530 |
| C14-C15 | 1.538 |
| C15-S16 | 1.836 |
| S16-C17 | 1.808 |
| C17-C3 | 1.507 |
| C17-C10 | 1.538 |
| C1-H18 | 1.092 |
| C1-H19 | 1.093 |
| C1-H20 | 1.086 |
| C3-H21 | 1.094 |
| C4-H22 | 1.094 |
| N6-H23 | 1.004 |
| N6-H24 | 1.007 |
| N8-H25 | 1.013 |
| C9-H26 | 1.097 |
| C9-H27 | 1.091 |
| O12-H28 | 0.980 |
| O13-H29 | 0.960 |
| C14-H30 | 1.093 |
| C14-H31 | 1.090 |
| C15-H32 | 1.087 |
| C15-H33 | 1.085 |
| C17-H34 | 1.096 |

| angle | value (degrees) |
| --- | --- |
| C1-O2-C3 | 112.9 |
| O2-C3-C4 | 112.8 |
| O2-C3-C17 | 109.8 |
| C4-C3-C17 | 107.9 |
| C3-C4-C5 | 116.9 |
| C3-C4-N8 | 108.7 |
| C5-C4-N8 | 110.1 |
| C4-C5-N6 | 117.4 |
| C4-C5-O7 | 119.2 |
| N6-C5-O7 | 123.3 |
| C4-N8-C9 | 113.1 |
| N8-C9-C10 | 108.5 |
| C9-C10-B11 | 109.1 |
| C9-C10-C14 | 114.9 |

Nc1ccsc1CCO:

| bond | length (Å) |
| --- | --- |
| N1-C2 | 1.403 |
| C2:C3 | 1.428 |
| C3:C4 | 1.362 |
| C4:S5 | 1.709 |
| S5:C6 | 1.725 |
| C6-C7 | 1.497 |
| C7-C8 | 1.524 |
| C8-O9 | 1.417 |
| C6:C2 | 1.373 |
| N1-H10 | 1.008 |
| N1-H11 | 1.009 |
| C3-H12 | 1.080 |
| C4-H13 | 1.076 |
| C7-H14 | 1.094 |
| C7-H15 | 1.092 |
| C8-H16 | 1.089 |
| C8-H17 | 1.094 |
| O9-H18 | 0.962 |

| angle | value (degrees) |
| --- | --- |
| N1-C2-C3 | 121.8 |
| N1-C2-C6 | 125.4 |
| C3-C2-C6 | 112.7 |
| C2-C3-C4 | 112.6 |
| C3-C4-S5 | 111.7 |
| C4-S5-C6 | 92.5 |
| S5-C6-C7 | 120.9 |
| S5-C6-C2 | 110.6 |
| C7-C6-C2 | 128.5 |
| C6-C7-C8 | 113.1 |
| C7-C8-O9 | 112.0 |